Calculated bond dissociation enthalpies (isolated molecules, 298.15 K, ±0.5 kcal/mol)

O=Cc1ccc(CCl)o1:

| bond | radicals formed | bond dissociation enthalpy (kcal/mol) |
| --- | --- | --- |
| C-C | formyl radical ([CH]=O) + ClCc1cc[c]o1 | 106.2 |
| C-C | O=Cc1cc[c]o1 + [CH2]Cl | 108.5 |
| C-Cl | [CH2]c1ccc(C=O)o1 + chlorine atom ([Cl]) | 65.5 |
| C-H | O=[C]c1ccc(CCl)o1 + hydrogen atom ([H]) | 91.7 |
| C-H | O=Cc1[c]cc(CCl)o1 + hydrogen atom ([H]) | 121.2 |
| C-H | O=Cc1c[c]c(CCl)o1 + hydrogen atom ([H]) | 120.3 |
| C-H | O=Cc1ccc([CH]Cl)o1 + hydrogen atom ([H]) | 83.5 |

O=Cc1ccc(Cc2ccccc2)o1:

| bond | radicals formed | bond dissociation enthalpy (kcal/mol) |
| --- | --- | --- |
| C-C | formyl radical ([CH]=O) + [c]1ccc(Cc2ccccc2)o1 | 106.9 |
| C-C | O=Cc1cc[c]o1 + benzyl radical ([CH2]c1ccccc1) | 100.6 |
| C-C | [CH2]c1ccc(C=O)o1 + phenyl radical ([c]1ccccc1) | 86.6 |
| C-H | O=[C]c1ccc(Cc2ccccc2)o1 + hydrogen atom ([H]) | 90.9 |
| C-H | O=Cc1[c]cc(Cc2ccccc2)o1 + hydrogen atom ([H]) | 120.2 |
| C-H | O=Cc1c[c]c(Cc2ccccc2)o1 + hydrogen atom ([H]) | 120.6 |
| C-H | O=Cc1ccc([CH]c2ccccc2)o1 + hydrogen atom ([H]) | 79.5 |
| C-H | O=Cc1ccc(Cc2[c]cccc2)o1 + hydrogen atom ([H]) | 112.9 |
| C-H | O=Cc1ccc(Cc2c[c]ccc2)o1 + hydrogen atom ([H]) | 112.8 |
| C-H | O=Cc1ccc(Cc2cc[c]cc2)o1 + hydrogen atom ([H]) | 113.0 |

O=Cc1ccc(OP(=O)(O)O)o1:

| bond | radicals formed | bond dissociation enthalpy (kcal/mol) |
| --- | --- | --- |
| C-C | formyl radical ([CH]=O) + O=P(O)(O)Oc1cc[c]o1 | 107.9 |
| C-O | O=Cc1cc[c]o1 + [O]P(=O)(O)O | 112.0 |
| O-P | [O]c1ccc(C=O)o1 + O=[P](O)O | 69.9 |
| O-P | O=Cc1ccc(O[P](=O)O)o1 + hydroxyl radical ([OH]) | 123.4 |
| C-H | O=[C]c1ccc(OP(=O)(O)O)o1 + hydrogen atom ([H]) | 91.3 |
| C-H | O=Cc1[c]cc(OP(=O)(O)O)o1 + hydrogen atom ([H]) | 120.4 |
| C-H | O=Cc1c[c]c(OP(=O)(O)O)o1 + hydrogen atom ([H]) | 122.2 |
| O-H | [O]P(=O)(O)Oc1ccc(C=O)o1 + hydrogen atom ([H]) | 97.1 |

O=Cc1ccc(P(=O)(O)O)o1:

| bond | radicals formed | bond dissociation enthalpy (kcal/mol) |
| --- | --- | --- |
| C-C | formyl radical ([CH]=O) + O=P(O)(O)c1cc[c]o1 | 105.1 |
| C-P | O=Cc1cc[c]o1 + O=[P](O)O | 107.3 |
| O-P | O=Cc1ccc([P](=O)O)o1 + hydroxyl radical ([OH]) | 121.0 |
| C-H | O=[C]c1ccc(P(=O)(O)O)o1 + hydrogen atom ([H]) | 91.9 |
| C-H | O=Cc1[c]cc(P(=O)(O)O)o1 + hydrogen atom ([H]) | 121.4 |
| C-H | O=Cc1c[c]c(P(=O)(O)O)o1 + hydrogen atom ([H]) | 121.3 |
| O-H | [O]P(=O)(O)c1ccc(C=O)o1 + hydrogen atom ([H]) | 116.5 |

2-formylfuran (O=Cc1ccco1):

| bond | radicals formed | bond dissociation enthalpy (kcal/mol) |
| --- | --- | --- |
| C-C | formyl radical ([CH]=O) + [c]1ccco1 | 106.4 |
| C-H | O=[C]c1ccco1 + hydrogen atom ([H]) | 91.3 |
| C-H | O=Cc1[c]cco1 + hydrogen atom ([H]) | 120.9 |
| C-H | O=Cc1c[c]co1 + hydrogen atom ([H]) | 120.2 |
| C-H | O=Cc1cc[c]o1 + hydrogen atom ([H]) | 119.8 |

O=NOc1ccc(Br)o1:

| bond | radicals formed | bond dissociation enthalpy (kcal/mol) |
| --- | --- | --- |
| N-O | [N]=O + [O]c1ccc(Br)o1 | -1.6 |
| C-O | [O]N=O + Brc1cc[c]o1 | 80.1 |
| C-Br | O=NOc1cc[c]o1 + bromine atom ([Br]) | 85.8 |
| C-H | O=NOc1[c]cc(Br)o1 + hydrogen atom ([H]) | 120.9 |
| C-H | O=NOc1c[c]c(Br)o1 + hydrogen atom ([H]) | 121.0 |